**Bonds broken and formed, calculated (isolated molecules, 298.15 K, bond dissociation enthalpies in kcal/mol, from a machine-learned potential, ±0.5 kcal/mol)**

N#CC1CC1c1ccccc1 + CCl → CC#N + ClC1CC1c1ccccc1: ΔH -0.6 kcal/mol
  broken: C-C in N#CC1CC1c1ccccc1 128.6, C-Cl in CCl 83.6
  formed: C-C in CC#N 122.3, C-Cl in ClC1CC1c1ccccc1 90.5

O=[N+]([O-])Oc1ccc(CO)cc1 + CCl → Cc1ccc(O[N+](=O)[O-])cc1 + OCCl: ΔH -4.0 kcal/mol
  broken: C-C in O=[N+]([O-])Oc1ccc(CO)cc1 99.7, C-Cl in CCl 83.6
  formed: C-C in Cc1ccc(O[N+](=O)[O-])cc1 104.1, C-Cl in OCCl 83.2

C=CC=CNCC=C + Br → C=CCNBr + C=CC=C: ΔH 26.6 kcal/mol
  broken: N-C in C=CC=CNCC=C 101.4, Br-H in Br 87.2
  formed: N-Br in C=CCNBr 50.2, C-H in C=CC=C 111.8

C=CC(CF)OC(C)=O + Cl → FCCl + C=CCOC(C)=O: ΔH 10.1 kcal/mol
  broken: C-C in C=CC(CF)OC(C)=O 75.2, Cl-H in Cl 103.0
  formed: C-Cl in FCCl 84.9, C-H in C=CCOC(C)=O 83.2

CC=CCOC + C → CC + CC=CCO: ΔH -7.2 kcal/mol
  broken: C-O in CC=CCOC 83.7, C-H in C 104.7
  formed: C-C in CC 90.0, O-H in CC=CCO 105.6